# Computed bond dissociation enthalpy by substituent (gas phase, 298.15 K, from a machine-learned potential, ±3 kJ/mol)

| substituent | molecule | product | bond dissociation enthalpy (kJ/mol) |
| --- | --- | --- | --- |
| hydroxy | O=[N+]([O-])Nc1ccc(O)o1 | O=[N+]([O-])Nc1[c]cc(O)o1 + [H] | 504.9 |
| methylthio | CSc1ccc(N[N+](=O)[O-])o1 | CSc1c[c]c(N[N+](=O)[O-])o1 + [H] | 505.1 |
| phenyl | O=[N+]([O-])Nc1ccc(-c2ccccc2)o1 | O=[N+]([O-])Nc1[c]cc(-c2ccccc2)o1 + [H] | 506.1 |
| H | O=[N+]([O-])Nc1ccco1 (2-nitroaminofuran) | O=[N+]([O-])Nc1[c]cco1 + [H] | 506.6 |
| carbamoyl | NC(=O)c1ccc(N[N+](=O)[O-])o1 | NC(=O)c1c[c]c(N[N+](=O)[O-])o1 + [H] | 507.0 |
| nitro | O=[N+]([O-])Nc1ccc([N+](=O)[O-])o1 | O=[N+]([O-])Nc1[c]cc([N+](=O)[O-])o1 + [H] | 507.7 |
| methoxycarbonyl | COC(=O)c1ccc(N[N+](=O)[O-])o1 | COC(=O)c1c[c]c(N[N+](=O)[O-])o1 + [H] | 509.6 |
| carboxy | O=C(O)c1ccc(N[N+](=O)[O-])o1 | O=C(O)c1c[c]c(N[N+](=O)[O-])o1 + [H] | 510.0 |

| substituent | molecule | product | bond dissociation enthalpy (kJ/mol) |
| --- | --- | --- | --- |
| aminomethyl | CS(=O)(=O)c1cccc(C(=O)CCN)c1 | CS(=O)(=O)c1c[c]cc(C(=O)CCN)c1 + [H] | 472.9 |
| cyclopropyl | CS(=O)(=O)c1cccc(C(=O)CC2CC2)c1 | CS(=O)(=O)c1c[c]cc(C(=O)CC2CC2)c1 + [H] | 473.6 |
| isopropyl | CC(C)CC(=O)c1cccc(S(C)(=O)=O)c1 | CC(C)CC(=O)c1c[c]cc(S(C)(=O)=O)c1 + [H] | 473.6 |
| methyl | CCC(=O)c1cccc(S(C)(=O)=O)c1 | CCC(=O)c1c[c]cc(S(C)(=O)=O)c1 + [H] | 473.8 |
| amino | CS(=O)(=O)c1cccc(C(=O)CN)c1 | CS(=O)(=O)c1c[c]cc(C(=O)CN)c1 + [H] | 473.8 |
| acetyl | CC(=O)CC(=O)c1cccc(S(C)(=O)=O)c1 | CC(=O)CC(=O)c1c[c]cc(S(C)(=O)=O)c1 + [H] | 474.0 |
| fluoro | CS(=O)(=O)c1cccc(C(=O)CF)c1 | CS(=O)(=O)c1c[c]cc(C(=O)CF)c1 + [H] | 474.6 |
| bromo | CS(=O)(=O)c1cccc(C(=O)CBr)c1 | CS(=O)(=O)c1c[c]cc(C(=O)CBr)c1 + [H] | 474.7 |
| methylsulfonyl | CS(=O)(=O)CC(=O)c1cccc(S(C)(=O)=O)c1 | CS(=O)(=O)CC(=O)c1c[c]cc(S(C)(=O)=O)c1 + [H] | 474.8 |
| hydroxy | CS(=O)(=O)c1cccc(C(=O)CO)c1 | CS(=O)(=O)c1c[c]cc(C(=O)CO)c1 + [H] | 474.8 |
| cyano | CS(=O)(=O)c1cccc(C(=O)CC#N)c1 | CS(=O)(=O)c1c[c]cc(C(=O)CC#N)c1 + [H] | 475.1 |
| nitro | CS(=O)(=O)c1cccc(C(=O)C[N+](=O)[O-])c1 | CS(=O)(=O)c1c[c]cc(C(=O)C[N+](=O)[O-])c1 + [H] | 475.4 |

| substituent | molecule | product | bond dissociation enthalpy (kJ/mol) |
| --- | --- | --- | --- |
| methyl | CCNC(=O)C(N)Cc1ccccc1 | CC[N]C(=O)C(N)Cc1ccccc1 + [H] | 455.9 |
| mercapto | NC(Cc1ccccc1)C(=O)NCS | NC(Cc1ccccc1)C(=O)[N]CS + [H] | 457.2 |
| vinyl | C=CCNC(=O)C(N)Cc1ccccc1 | C=CC[N]C(=O)C(N)Cc1ccccc1 + [H] | 458.8 |
| trifluoromethyl | NC(Cc1ccccc1)C(=O)NCC(F)(F)F | NC(Cc1ccccc1)C(=O)[N]CC(F)(F)F + [H] | 461.3 |
| hydroxymethyl | NC(Cc1ccccc1)C(=O)NCCO | NC(Cc1ccccc1)C(=O)[N]CCO + [H] | 461.5 |
| acetoxy | CC(=O)OCNC(=O)C(N)Cc1ccccc1 | CC(=O)OC[N]C(=O)C(N)Cc1ccccc1 + [H] | 464.4 |
| formyl | NC(Cc1ccccc1)C(=O)NCC=O | NC(Cc1ccccc1)C(=O)[N]CC=O + [H] | 464.5 |
| cyclopropyl | NC(Cc1ccccc1)C(=O)NCC1CC1 | NC(Cc1ccccc1)C(=O)[N]CC1CC1 + [H] | 465.5 |
| cyano | N#CCNC(=O)C(N)Cc1ccccc1 | N#CC[N]C(=O)C(N)Cc1ccccc1 + [H] | 465.8 |
| acetyl | CC(=O)CNC(=O)C(N)Cc1ccccc1 | CC(=O)C[N]C(=O)C(N)Cc1ccccc1 + [H] | 466.1 |
| methylsulfonyl | CS(=O)(=O)CNC(=O)C(N)Cc1ccccc1 | CS(=O)(=O)C[N]C(=O)C(N)Cc1ccccc1 + [H] | 470.6 |
| carbamoyl | NC(=O)CNC(=O)C(N)Cc1ccccc1 | NC(=O)C[N]C(=O)C(N)Cc1ccccc1 + [H] | 472.3 |